Electron affinities of radicals (calculated, gas phase, 298.15 K, ±0.02 eV)

| radical | anion | electron affinity (eV) |
| --- | --- | --- |
| [O]N=CC1CSCN1 | [O-]N=CC1CSCN1 | 2.070 |
| ON=CC1CSC[N]1 | ON=CC1CSC[N-]1 | 2.240 |
| [O]N=CCC1CCCN1 | [O-]N=CCC1CCCN1 | 1.588 |
| ON=CCC1CCC[N]1 | ON=CCC1CCC[N-]1 | 1.068 |
| [O]N=CCc1nnon1 | [O-]N=CCc1nnon1 | 2.120 |
| [O]N=CCc1nnsn1 | [O-]N=CCc1nnsn1 | 1.946 |